Calculated enthalpies of isomers (gas phase, 298.15 K)

C10H21BFN2O2P (±0.3 kcal/mol)

| isomer | ΔH relative to the lowest isomer listed (kcal/mol) |
| --- | --- |
| CP(C)[C@@]12CNCN(B(O)O)[C@H]1CCC[C@@H]2F | 4.9 |
| CP(C)[C@@]12CNCN(B(O)O)[C@@H]1CCC[C@@H]2F | 0.0 |
| CP(C)[C@@]12CNCN(B(O)O)[C@H]1CCC[C@H]2F | 4.0 |
| CP(C)[C@@]12CNCN(B(O)O)[C@@H]1CCC[C@H]2F | 2.3 |

C6H9ClO (±0.18 kcal/mol)

| isomer | ΔH relative to the lowest isomer listed (kcal/mol) |
| --- | --- |
| O/C(=C/Cl)CC1CC1 | 4.3 |
| O/C(=C\Cl)CC1CC1 | 0.0 |

C11H17NO (±0.2 kcal/mol)

| isomer | ΔH relative to the lowest isomer listed (kcal/mol) |
| --- | --- |
| CC(C)(C)[C@@H]1C[C@@H](C#N)CCC1=O | 2.4 |
| CC(C)(C)[C@@H]1C[C@H](C#N)CCC1=O | 0.0 |

C5H9ClOSi (±0.4 kcal/mol)

| isomer | ΔH relative to the lowest isomer listed (kcal/mol) |
| --- | --- |
| C=C(Cl)CO/C=C/[SiH3] | 0.0 |
| C=CO[C@@H](Cl)/C=C/[SiH3] | 1.6 |

C7H10N4O3 (±0.2 kcal/mol)

| isomer | ΔH relative to the lowest isomer listed (kcal/mol) |
| --- | --- |
| CC(=O)n1nc(C)nc1/C=N\OCO | 1.8 |
| CC(=O)n1nc(C)nc1/C=N/OCO | 0.0 |

C18H21N5Si (±1 kcal/mol)

| isomer | ΔH relative to the lowest isomer listed (kcal/mol) |
| --- | --- |
| C[Si](C)(C)c1nncnc1C#C[C@@H]1CC[C@@H]2c3ncncc3[C@@H]2C1 | 88.7 |
| C[Si](C)(C)c1nc2nc[nH]c2cc1NCc1[nH]cc2ccccc12 | 0.0 |

C8H17NO2 (±0.5 kcal/mol)

| isomer | ΔH relative to the lowest isomer listed (kcal/mol) |
| --- | --- |
| CN(C)CCCCCC(=O)O | 5.2 |
| CC(=O)OCCCCCCN | 3.1 |
| CC(C)(C)CCCC[N+](=O)[O-] | 61.3 |
| CC(=O)OCCCCN(C)C | 12.8 |
| COC[C@@H](CC=O)CN(C)C | 40.2 |
| CC(=O)NCCCCCCO | 0.0 |
| CC(C)[C@@H](CN(C)C)C(=O)O | 2.2 |
| COC(=O)CCCCCCN | 6.1 |
| COC(=O)CCCCN(C)C | 15.0 |
| CC(C)CCCCC[N+](=O)[O-] | 63.5 |
| COCC[C@@H](CC=O)N(C)C | 41.1 |
| COCCCCCNC(C)=O | 9.8 |

C8H12O3S (±0.5 kcal/mol)

| isomer | ΔH relative to the lowest isomer listed (kcal/mol) |
| --- | --- |
| C=CO[C@@H](/C=C/CC(=O)O)SC | 1.2 |
| C=C[C@@H](CC(=O)O)O/C=C/SC | 1.4 |
| C=CO[C@@H](/C=C/C(C)=O)[S@](C)=O | 30.9 |
| CC(=O)C/C=C/C=C/S(C)(=O)=O | 7.4 |
| CS(=O)(=O)/C=C/C=C/C=C/CO | 21.3 |
| CS(=O)(=O)[C@@H](C=O)/C=C/C1CC1 | 23.5 |
| C=CO[C@@H](C=C)/C=C/S(C)(=O)=O | 36.4 |
| C=C/C=C\O[C@@H](C=C)S(C)(=O)=O | 32.5 |
| C=CO[C@@H](/C=C/SC)CC(=O)O | 0.0 |
| C=CO[C@@H](/C=C/SC)OC(C)=O | 4.5 |
| C=CO[C@@H](/C=C/[S@](C)=O)[C@@H]1CO1 | 60.9 |
| C=C[C@@H](O/C=C\[C@@H]1CO1)[S@@](C)=O | 61.9 |